A relaxed molecule: calculated positions (Å); atoms in the order of the SMILES, hydrogens last

# COC[C@@H]1NC(=O)[C@@H]1Oc1ccccc1

{"atoms": ["C", "O", "C", "C", "N", "C", "O", "C", "O", "C", "C", "C", "C", "C", "C", "H", "H", "H", "H", "H", "H", "H", "H", "H", "H", "H", "H", "H"],
 "positions": [[0.57, -3.57, 2.93], [1.41, -2.78, 2.11], [0.66, -1.95, 1.25], [1.65, -1.14, 0.46], [2.4, -0.17, 1.26], [1.83, 0.95, 0.72], [1.93, 2.12, 0.95], [1.07, 0.06, -0.32], [-0.33, 0.09, -0.31], [-0.94, 1.06, -1.08], [-0.32, 2.25, -1.42], [-1.02, 3.18, -2.19], [-2.32, 2.92, -2.61], [-2.93, 1.72, -2.24], [-2.24, 0.79, -1.48], [-0.06, -4.23, 2.32], [-0.07, -2.95, 3.55], [1.21, -4.18, 3.56], [0.0, -1.29, 1.82], [0.04, -2.55, 0.57], [2.3, -1.79, -0.12], [3.02, -0.29, 2.05], [1.47, 0.17, -1.33], [0.67, 2.48, -1.05], [-0.54, 4.11, -2.45], [-2.85, 3.64, -3.2], [-3.94, 1.51, -2.56], [-2.69, -0.15, -1.19]]}

Bonds of each atom but hydrogen, with their lengths:
C1: O2 1.41, H16 1.10, H17 1.09, H18 1.09
O2: C1 1.41, C3 1.41
C3: O2 1.41, C4 1.50, H19 1.09, H20 1.10
C4: C3 1.50, N5 1.46, C8 1.54, H21 1.09
N5: C4 1.46, C6 1.37, H22 1.01
C6: N5 1.37, O7 1.20, C8 1.57
O7: C6 1.20
C8: C4 1.54, C6 1.57, O9 1.40, H23 1.09
O9: C8 1.40, C10 1.38
C10: O9 1.38, C11 1.38, C15 1.39
C11: C10 1.38, C12 1.40, H24 1.08
C12: C11 1.40, C13 1.39, H25 1.08
C13: C12 1.39, C14 1.40, H26 1.07
C14: C13 1.40, C15 1.39, H27 1.08
C15: C10 1.39, C14 1.39, H28 1.08

Double bond: C6=O7
Aromatic bonds: C10:C11, C10:C15, C11:C12, C12:C13, C13:C14, C14:C15

Angles: C1–O2–C3 111°, O2–C3–C4 107°, C3–C4–N5 114°, C3–C4–C8 116°, N5–C4–C8 87°, C4–N5–C6 97°, N5–C6–O7 134°, N5–C6–C8 90°, O7–C6–C8 136°, C4–C8–C6 86°, C4–C8–O9 113°, C6–C8–O9 118°, C8–O9–C10 117°, O9–C10–C11 123°, O9–C10–C15 116°, C11–C10–C15 121°, C10–C11–C12 119°, C11–C12–C13 121°, C12–C13–C14 119°, C13–C14–C15 120°, C10–C15–C14 120°